A molecule relaxed and distorted: computed positions (Å); atoms in the order of the SMILES, hydrogens last

# COCC/C(O)=C/CCl

Relaxed:
C1: at (-0.258, -2.092, 2.406)
O2: at (-0.042, -1.728, 1.056)
C3: at (-1.139, -1.002, 0.519)
C4: at (-0.769, -0.568, -0.887)
C5: at (0.331, 0.449, -0.910)
O6: at (1.485, 0.096, -0.278)
C7: at (0.230, 1.633, -1.525)
C8: at (1.325, 2.630, -1.533)
Cl9: at (0.870, 4.101, -0.583)
H10: at (-0.373, -1.206, 3.035)
H11: at (-1.152, -2.712, 2.496)
H12: at (0.608, -2.659, 2.731)
H13: at (-2.027, -1.640, 0.505)
H14: at (-1.349, -0.130, 1.149)
H15: at (-1.648, -0.152, -1.378)
H16: at (-0.461, -1.456, -1.446)
H17: at (1.293, -0.672, 0.279)
H18: at (-0.694, 1.876, -2.028)
H19: at (1.545, 2.998, -2.530)
H20: at (2.224, 2.237, -1.075)

5.161 eV higher:
C1: at (-0.247, -2.067, 2.365)
O2: at (-0.059, -1.749, 1.098)
C3: at (-1.018, -1.010, 0.581)
C4: at (-0.648, -0.592, -0.958)
C5: at (0.288, 0.676, -0.792)
O6: at (1.482, 0.208, -0.302)
C7: at (0.249, 1.587, -1.568)
C8: at (1.267, 2.619, -1.520)
Cl9: at (0.632, 4.030, -0.550)
H10: at (-0.373, -1.389, 3.047)
H11: at (-1.218, -2.824, 2.380)
H12: at (0.646, -2.592, 2.610)
H13: at (-2.022, -1.690, 0.578)
H14: at (-1.348, -0.114, 1.240)
H15: at (-1.800, -0.112, -1.349)
H16: at (-0.468, -1.478, -1.491)
H17: at (1.213, -0.716, 0.336)
H18: at (-0.575, 1.811, -1.947)
H19: at (1.598, 3.025, -2.610)
H20: at (2.246, 2.329, -1.164)